# Electron affinities of radicals (computed, gas phase, 298.15 K, from a machine-learned potential, ±2 kJ/mol)

{"radical": "[C]#CCC1C=C(c2ccco2)C1", "anion": "[C-]#CCC1C=C(c2ccco2)C1", "electron_affinity_kj_per_mol": 287}
{"radical": "C[Si](C)(C)[C]1C(=O)OCC1N", "anion": "C[Si](C)(C)[C-]1C(=O)OCC1N", "electron_affinity_kj_per_mol": 227}
{"radical": "[CH2]C(=O)Oc1ccc(C=O)cc1", "anion": "[CH2-]C(=O)Oc1ccc(C=O)cc1", "electron_affinity_kj_per_mol": 247}
{"radical": "COc1ccc(C(C)C[NH])cc1", "anion": "COc1ccc(C(C)C[NH-])cc1", "electron_affinity_kj_per_mol": 93}